Computed bond dissociation enthalpies of CSc1nnsn1 (isolated molecules, 298.15 K, ±0.4 kcal/mol)

| bond | radicals formed | bond dissociation enthalpy (kcal/mol) |
| --- | --- | --- |
| C-H | [CH2]Sc1nnsn1 + hydrogen atom ([H]) | 95.8 |
| C-S | C[S] + [c]1nnsn1 | 92.1 |
| C-S | methyl radical ([CH3]) + [S]c1nnsn1 | 75.3 |